Computed positions (Å) and forces (eV/Å, ±0.009), distorted molecules. Atoms in the order of the SMILES, hydrogens last

## C[Si](C)(C)NC(=O)NOc1ccccc1

Energy above the relaxed shape: 9.078 eV

31
positions, forces
C -0.820 -3.035 -2.221 2.776 -9.178 -7.945
Si -0.803 -1.473 -2.073 1.373 14.138 1.342
C 0.700 -0.624 -3.083 0.183 1.066 4.530
C -2.426 -0.394 -2.494 -0.050 -7.137 1.316
N -0.350 -0.919 -0.378 0.402 0.012 -0.517
C -1.157 -1.211 0.733 2.745 -1.123 -10.691
O -2.109 -1.858 0.438 -3.974 -1.857 1.284
N -0.748 -0.792 1.824 2.672 0.494 11.072
O 0.680 -0.652 2.166 -0.142 3.624 -1.406
C 1.037 0.955 2.277 -7.873 -6.145 -0.952
C 2.252 1.263 2.571 2.896 -18.686 -1.597
C 2.512 2.392 2.664 8.702 19.512 2.731
C 1.567 3.520 2.658 9.874 0.380 0.561
C 0.384 3.144 2.534 -6.220 -1.312 -0.943
C 0.012 1.805 2.281 -3.428 0.823 -0.581
H -1.525 -3.364 -1.664 -4.634 -2.787 3.914
H -1.153 -3.448 -3.390 0.955 1.385 3.177
H 0.109 -3.554 -2.025 0.109 -0.004 0.178
H 1.701 -0.923 -2.692 -0.658 -0.441 -0.501
H 0.572 -0.837 -4.056 -0.034 -0.958 -3.555
H 0.807 0.489 -3.014 -0.762 -0.753 0.119
H -3.193 -0.978 -1.804 1.159 1.891 -1.266
H -2.289 0.591 -2.376 0.269 3.404 0.775
H -2.651 -0.674 -3.503 -0.437 0.167 -0.725
H 0.560 -0.503 -0.211 -0.289 -0.043 -0.016
H -0.994 -1.469 2.598 -0.393 1.482 -1.032
H 2.954 0.240 2.479 -1.206 3.087 0.654
H 3.666 2.763 2.868 -2.847 -1.076 -0.607
H 2.088 4.524 2.693 -1.487 -1.145 0.222
H -0.308 3.900 2.591 -2.301 1.269 -0.150
H -1.119 1.612 2.047 2.617 -0.090 0.608

## NC(=O)c1cccc(/C=C/CCl)c1

Energy above the relaxed shape: 0.467 eV

23
positions, forces
N 4.058 -0.136 -1.592 -1.162 -0.090 0.452
C 3.196 0.449 -0.668 -0.406 -1.757 -1.127
O 3.493 1.412 -0.019 0.241 0.724 0.479
C 1.838 -0.257 -0.517 1.662 2.371 0.218
C 1.614 -1.529 -0.876 -0.565 -3.525 -1.129
C 0.333 -2.145 -0.703 1.224 3.043 0.679
C -0.670 -1.367 -0.139 1.118 0.912 -0.145
C -0.461 0.000 0.228 1.578 -0.566 -0.290
C -1.458 0.859 0.845 -2.525 -1.605 -0.237
C -2.777 0.466 1.010 2.869 1.110 -0.118
C -3.703 1.395 1.637 -2.453 -0.737 0.993
Cl -5.096 1.786 0.468 0.658 0.009 0.437
C 0.837 0.523 0.030 -1.644 -0.012 0.502
H 4.885 0.393 -1.770 0.303 0.100 -0.257
H 3.666 -0.721 -2.327 0.382 0.467 0.447
H 2.406 -2.177 -1.317 -0.538 0.734 0.471
H 0.209 -3.140 -0.980 -0.393 -1.451 -0.334
H -1.603 -1.803 0.029 -1.371 -0.604 0.217
H -1.167 1.844 1.155 0.176 0.300 0.054
H -3.094 -0.514 0.705 -0.279 -0.106 -0.048
H -3.267 2.319 1.967 0.214 0.382 -0.186
H -4.266 0.951 2.513 0.739 0.413 -0.992
H 1.034 1.546 0.329 0.173 -0.110 -0.083

## O=NO[C@@H]1C[C@H](C(F)(F)F)CO1

Energy above the relaxed shape: 0.828 eV

18
positions, forces
O -1.994 -2.384 -2.715 -0.006 0.006 0.010
N -2.238 -1.548 -1.940 -0.027 -0.029 -0.026
O -1.034 -0.891 -1.505 0.046 0.058 0.029
C -1.370 0.036 -0.474 -0.024 -0.096 0.024
C -0.248 1.070 -0.403 0.115 0.020 -0.140
C 0.576 0.628 0.819 0.356 -0.243 0.707
C 2.046 0.503 0.528 1.668 -0.690 1.323
F 2.844 -0.043 1.812 -2.362 1.595 -3.787
F 2.295 -0.338 -0.481 0.195 0.287 1.130
F 2.583 1.684 0.198 0.015 -0.925 0.714
C -0.062 -0.706 1.219 -0.041 -0.078 0.047
O -1.409 -0.596 0.768 0.010 0.052 -0.021
H -2.361 0.433 -0.674 0.017 0.013 -0.001
H 0.333 1.067 -1.322 -0.022 0.009 -0.021
H -0.659 2.065 -0.258 0.026 0.002 0.026
H 0.483 1.348 1.629 -0.005 -0.014 -0.003
H 0.435 -1.542 0.725 0.010 0.015 0.008
H -0.084 -0.875 2.290 0.030 0.017 -0.020

## CC(C)(C)[C@@H]1C[C@H]1CCl

Energy above the relaxed shape: 1.072 eV

24
positions, forces
C 0.135 -1.960 -0.565 -1.288 2.380 -3.561
C -0.642 -0.561 -0.519 0.110 -1.576 -1.933
C -0.423 0.146 -1.891 0.254 -2.656 0.625
C -2.167 -0.798 -0.256 2.190 2.081 -1.699
C -0.069 0.182 0.591 1.002 1.820 2.341
C -0.222 1.715 0.797 1.898 -1.837 -2.766
C 1.202 1.019 0.530 -1.844 0.027 3.416
C 2.179 1.003 1.764 -1.927 -0.910 -3.214
Cl 3.252 -0.380 1.589 0.382 -0.352 0.289
H -0.053 -2.429 0.315 -0.218 -1.711 2.491
H -0.308 -2.503 -1.430 0.278 -0.034 0.708
H 1.191 -1.836 -0.791 0.061 0.144 0.337
H -0.945 -0.383 -2.707 0.709 -0.349 0.292
H -0.929 1.031 -1.896 -0.932 2.862 0.176
H 0.649 0.267 -2.057 -0.288 0.026 -0.374
H -2.512 -1.385 -1.062 -0.826 -0.685 -0.777
H -2.655 0.180 -0.229 -0.127 -0.217 -0.054
H -2.281 -1.271 0.646 -0.474 -1.241 2.166
H -0.158 -0.399 1.536 0.113 0.550 -0.517
H -0.565 2.296 -0.081 0.026 -0.358 0.949
H -0.382 2.071 1.768 -0.308 0.555 1.043
H 1.689 1.170 -0.375 0.536 0.347 -1.497
H 1.614 0.959 2.643 -0.578 -0.326 1.383
H 2.729 1.880 1.714 1.252 1.461 0.174